Computed isomers (isolated molecules, 298.15 K)

C6H5F3N2O (±0.02 eV):

| isomer | ΔH relative to the lowest isomer listed (eV) |
| --- | --- |
| COc1ncc(C(F)(F)F)cn1 | 0.000 |
| Cc1cnncc1OC(F)(F)F | 0.874 |
| COc1cnnc(C(F)F)c1F | 2.020 |

C6H13NO (±0.016 eV):

| isomer | ΔH relative to the lowest isomer listed (eV) |
| --- | --- |
| C=CC[C@H](CN)CO | 0.000 |
| CN(C)C/C=C\CO | 0.462 |

C9H8O2S (±0.02 eV):

| isomer | ΔH relative to the lowest isomer listed (eV) |
| --- | --- |
| C=C(/C=C/c1cccs1)C(=O)O | 0.000 |
| C=C/C=C(/C(=O)O)c1cccs1 | 0.065 |
| CC(=O)OC=C=Cc1cccs1 | 1.127 |
| C#CCc1ccc(C(=O)OC)s1 | 1.228 |

C17H15F (±0.012 eV):

| isomer | ΔH relative to the lowest isomer listed (eV) |
| --- | --- |
| C=CCc1cccc(/C=C/c2ccc(F)cc2)c1 | 0.000 |
| C=CCc1cccc(/C=C\c2ccc(F)cc2)c1 | 0.091 |

C13H15NO (±0.011 eV):

| isomer | ΔH relative to the lowest isomer listed (eV) |
| --- | --- |
| C#CC/N=C(\Cc1ccc(C)cc1)OC | 0.000 |
| C#CC/N=C(/Cc1ccc(C)cc1)OC | 0.170 |

C15H18ClN3O4S (±0.015 eV):

| isomer | ΔH relative to the lowest isomer listed (eV) |
| --- | --- |
| C[C@H](c1ccncc1NO)[C@]1(Cl)CCC[C@H]1S[C@H](O)C(=O)OC#N | 0.000 |
| C[C@H](c1ccncc1NO)[C@]1(Cl)CCC[C@@H]1S[C@@H](O)C(=O)OC#N | 0.036 |
| C[C@H](c1ccncc1NO)[C@]1(Cl)CCC[C@@H]1S[C@H](O)C(=O)OC#N | 0.070 |
| C[C@H](c1ccncc1NO)[C@@]1(Cl)CCC[C@H]1S[C@H](O)C(=O)OC#N | 0.112 |

C8H12O2 (±0.009 eV):

| isomer | ΔH relative to the lowest isomer listed (eV) |
| --- | --- |
| C#C[C@H]1CCC[C@H](CO)O1 | 0.000 |
| C#C[C@H]1CCC[C@@H](CO)O1 | 0.006 |

C12H21F2NS2 (±0.012 eV):

| isomer | ΔH relative to the lowest isomer listed (eV) |
| --- | --- |
| FC(F)[C@H](CCC1SCCCS1)[C@@H]1CCNC1 | 0.000 |
| FC(F)[C@H](CCC1SCCCS1)[C@H]1CCNC1 | 0.000 |